Conformers (computed, gas phase, atoms numbered as in the SMILES, hydrogens last, machine-learned potential, ±0.4 kJ/mol)

**O=[N+]([O-])[C@H]1C[C@H]2CC[C@@H]3C[C@@H](CS[C@@H]4CCCSCC4)[C@H]3[C@H]2N1**

conformer: shape | energy above the lowest (kJ/mol)
1: O1-N2-C4-C5 -126°; C10-C11-C12-S13 177°; C11-C12-S13-C14 -175°; C12-S13-C14-C15 -163°; C5 on C6 equatorial; C10 on C9 equatorial; C11 on C21 equatorial; N23 on C22 axial | 0.0
2: O1-N2-C4-C5 55°; C10-C11-C12-S13 176°; C11-C12-S13-C14 -175°; C12-S13-C14-C15 -165°; C5 on C6 equatorial; C10 on C9 equatorial; C11 on C21 equatorial; N23 on C22 axial | 0.0
3: O1-N2-C4-C5 -6°; C10-C11-C12-S13 176°; C11-C12-S13-C14 -179°; C12-S13-C14-C15 55°; C5 on C6 equatorial; C10 on C9 equatorial; C11 on C21 equatorial; N23 on C22 axial | 4.0
4: O1-N2-C4-C5 180°; C10-C11-C12-S13 170°; C11-C12-S13-C14 75°; C12-S13-C14-C15 -80°; C5 on C6 equatorial; C10 on C9 equatorial; C11 on C21 equatorial; N23 on C22 axial | 5.2
5: O1-N2-C4-C5 -118°; C10-C11-C12-S13 -69°; C11-C12-S13-C14 -66°; C12-S13-C14-C15 -61°; C5 on C6 equatorial; C10 on C9 equatorial; C11 on C21 equatorial; N23 on C22 axial | 8.9

**O=[N+]([O-])[C@H]1C[C@H]2CCC[C@@H](O)N[C@H]2CO1**

1: O1-N2-C4-C5 -99°; C9-C10-O11-H27 170° | 0.0
2: O1-N2-C4-C5 -94°; C9-C10-O11-H27 60°; N2 on C4 equatorial; C7 on C6 equatorial; N12 on C13 axial | 10.2
3: O1-N2-C4-C5 -97°; C9-C10-O11-H27 78°; N2 on C4 equatorial; C7 on C6 equatorial; N12 on C13 axial | 10.6
4: O1-N2-C4-C5 84°; C9-C10-O11-H27 81° | 13.5